Computed conformers (isolated molecules, atoms numbered as in the SMILES, hydrogens last, ±0.4 kJ/mol):

CP(C)[C@H]1CCCS[C@@H]1/C=N/O

conformer: shape | relative energy (kJ/mol)
1: C1-P2-C4-C5 58°; S8-C9-C10-N11 115°; C10-N11-O12-H28 179°; P2 on C4 equatorial; C10 on C9 equatorial | 0.0
2: C1-P2-C4-C5 80°; S8-C9-C10-N11 -129°; C10-N11-O12-H28 179°; P2 on C4 axial; C10 on C9 axial | 1.7
3: C1-P2-C4-C5 -89°; S8-C9-C10-N11 111°; C10-N11-O12-H28 178°; P2 on C4 equatorial; C10 on C9 equatorial | 1.9
4: C1-P2-C4-C5 80°; S8-C9-C10-N11 122°; C10-N11-O12-H28 178°; P2 on C4 axial; C10 on C9 axial | 4.4
5: C1-P2-C4-C5 -32°; S8-C9-C10-N11 -126°; C10-N11-O12-H28 179°; P2 on C4 axial; C10 on C9 axial | 5.9

CP(C)[C@H]1CCCS[C@@H]1/C=N\O

1: C1-P2-C4-C5 -61°; S8-C9-C10-N11 107°; C10-N11-O12-H28 -180°; P2 on C4 equatorial; C10 on C9 equatorial | 0.0
2: C1-P2-C4-C5 156°; S8-C9-C10-N11 107°; C10-N11-O12-H28 180°; P2 on C4 equatorial; C10 on C9 equatorial | 1.7
3: C1-P2-C4-C5 147°; S8-C9-C10-N11 -69°; C10-N11-O12-H28 178°; P2 on C4 equatorial; C10 on C9 equatorial | 9.4
4: C1-P2-C4-C5 176°; S8-C9-C10-N11 106°; C10-N11-O12-H28 -178° | 13.2